# Electron affinities of radicals (calculated, isolated molecules, 298.15 K, ±1.9 kJ/mol)

radical: anion | electron affinity (kJ/mol)
COC[N]C(=O)CO: COC[N-]C(=O)CO | 315.4
COCNC(=O)[CH]O: COCNC(=O)[CH-]O | 119.1
COCNC(=O)C[O]: COCNC(=O)C[O-] | 262.3